Isomers of C12H9NO (calculated, gas phase, 298.15 K, from a machine-learned potential, ±1 kJ/mol)

isomer	relative enthalpy (kJ/mol)
C=C(/C=C/C=O)c1ccc(C#N)cc1	0
C=C(/C=C\C=O)c1ccc(C#N)cc1	13